**Conformers (computed, isolated molecules, atoms numbered as in the SMILES, hydrogens last, ±0.1 kcal/mol)**

**COC(=O)[C@@H]1O[C@H]1c1ccc(C)cc1**

conformer: shape, energy above the lowest (kcal/mol)
1: C1-O2-C3-O4 1°; O2-C3-C5-O6 -153°; O6-C7-C8-C9 -163°, 0.00
2: C1-O2-C3-O4 0°; O2-C3-C5-O6 -152°; O6-C7-C8-C9 -165°, 0.03
3: C1-O2-C3-O4 1°; O2-C3-C5-O6 30°; O6-C7-C8-C9 -160°, 0.23

**O=N[C@@H](Cl)Cc1ccncc1**

1: O1-N2-C3-Cl4 -1°; N2-C3-C5-C6 -66°; C3-C5-C6-C7 85°, 0.00
2: O1-N2-C3-Cl4 118°; N2-C3-C5-C6 69°; C3-C5-C6-C7 -91°, 0.56

18
O=N[C@@H](Cl)Cc1ccncc1 conformer 1, 0.00 kcal/mol
O 3.0441 -0.0680 0.3584
N 2.2887 -0.7397 0.9986
C 1.2905 0.0057 1.8314
Cl 1.4348 1.7568 1.7220
C -0.0998 -0.5064 1.4567
C -0.4985 -0.1737 0.0462
C -0.1181 -0.9828 -1.0207
C -0.4924 -0.6230 -2.3095
N -1.2079 0.4662 -2.5983
C -1.5698 1.2360 -1.5696
C -1.2438 0.9632 -0.2468
H 1.5309 -0.2882 2.8531
H -0.0878 -1.5881 1.5975
H -0.8101 -0.0828 2.1641
H 0.4602 -1.8821 -0.8564
H -0.2069 -1.2411 -3.1506
H -2.1488 2.1166 -1.8157
H -1.5652 1.6316 0.5396

18
O=N[C@@H](Cl)Cc1ccncc1 conformer 2, 0.56 kcal/mol
O 0.9361 -2.8253 0.1125
N 1.5764 -1.9470 0.6262
C 0.7836 -1.1805 1.6476
Cl 1.6379 -1.4435 3.1749
C 0.7947 0.2890 1.2631
C -0.0029 0.5285 0.0104
C 0.5897 0.4947 -1.2474
C -0.2020 0.6935 -2.3728
N -1.5167 0.9182 -2.3264
C -2.0787 0.9468 -1.1156
C -1.3743 0.7588 0.0666
H -0.2142 -1.6075 1.7234
H 0.3799 0.8558 2.0956
H 1.8322 0.5951 1.1303
H 1.6511 0.3166 -1.3549
H 0.2422 0.6726 -3.3595
H -3.1444 1.1328 -1.0907
H -1.8906 0.8014 1.0168

**C=C[C@@H](OC(=O)C[C@@H]1CO1)c1ccc(N)cc1**

1: C1-C2-C3-O4 -1°; C2-C3-O4-C5 -151°; C3-O4-C5-O6 4°; O4-C5-C7-C8 -172°; C5-C7-C8-C9 -92°, 0.00
2: C1-C2-C3-O4 -2°; C2-C3-O4-C5 -165°; C3-O4-C5-O6 9°; O4-C5-C7-C8 89°; C5-C7-C8-C9 16°, 0.31
3: C1-C2-C3-O4 0°; C2-C3-O4-C5 -151°; C3-O4-C5-O6 3°; O4-C5-C7-C8 -6°; C5-C7-C8-C9 -92°, 0.56
4: C1-C2-C3-O4 122°; C2-C3-O4-C5 -157°; C3-O4-C5-O6 5°; O4-C5-C7-C8 -168°; C5-C7-C8-C9 -92°, 0.79
5: C1-C2-C3-O4 122°; C2-C3-O4-C5 -162°; C3-O4-C5-O6 6°; O4-C5-C7-C8 29°; C5-C7-C8-C9 138°, 0.81

**C=C[C@@H](OC(=O)C[C@H]1CO1)c1ccc(N)cc1**

1: C1-C2-C3-O4 -1°; C2-C3-O4-C5 -153°; C3-O4-C5-O6 4°; O4-C5-C7-C8 -167°; C5-C7-C8-C9 96°, 0.00
2: C1-C2-C3-O4 -1°; C2-C3-O4-C5 -154°; C3-O4-C5-O6 4°; O4-C5-C7-C8 -177°; C5-C7-C8-C9 94°, 0.00
3: C1-C2-C3-O4 -1°; C2-C3-O4-C5 -156°; C3-O4-C5-O6 7°; O4-C5-C7-C8 60°; C5-C7-C8-C9 86°, 0.09
4: C1-C2-C3-O4 5°; C2-C3-O4-C5 -148°; C3-O4-C5-O6 0°; O4-C5-C7-C8 -13°; C5-C7-C8-C9 -141°, 0.11
5: C1-C2-C3-O4 -1°; C2-C3-O4-C5 -153°; C3-O4-C5-O6 1°; O4-C5-C7-C8 160°; C5-C7-C8-C9 -156°, 0.31

**CS(=O)(=O)[C@@H]1CCCO[C@@H](OCBr)S1**

1: C1-S2-C5-C6 -169°; O9-C10-O11-C12 -60°; C10-O11-C12-Br13 -73°, 0.00
2: C1-S2-C5-C6 -171°; O9-C10-O11-C12 -57°; C10-O11-C12-Br13 98°, 2.11
3: C1-S2-C5-C6 77°; O9-C10-O11-C12 -59°; C10-O11-C12-Br13 -72°, 2.39
4: C1-S2-C5-C6 76°; O9-C10-O11-C12 -60°; C10-O11-C12-Br13 -67°, 3.29
5: C1-S2-C5-C6 -168°; O9-C10-O11-C12 -61°; C10-O11-C12-Br13 176°, 3.57

**CS(=O)(=O)[C@@H]1CCCO[C@H](OCBr)S1**

1: C1-S2-C5-C6 -173°; O9-C10-O11-C12 69°; C10-O11-C12-Br13 75°, 0.00
2: C1-S2-C5-C6 -169°; O9-C10-O11-C12 70°; C10-O11-C12-Br13 75°, 3.05
3: C1-S2-C5-C6 -168°; O9-C10-O11-C12 91°; C10-O11-C12-Br13 -79°, 4.24
4: C1-S2-C5-C6 78°; O9-C10-O11-C12 72°; C10-O11-C12-Br13 75°, 4.74
5: C1-S2-C5-C6 70°; O9-C10-O11-C12 71°; C10-O11-C12-Br13 -173°, 5.45